Molecules relaxed and distorted, calculated positions (Å). Atoms in the order of the SMILES, hydrogens last

**C=CCC[C@](O)(OC)C(=O)O**

169.6 kcal/mol higher:
atom x y z
C1 -1.892 -1.766 -0.264
C2 -1.901 -0.861 0.381
C3 -0.843 -0.905 1.434
C4 0.002 0.380 1.546
C5 0.753 0.706 0.418
O6 1.685 1.857 0.502
O7 -0.086 1.194 -0.798
C8 0.519 1.787 -1.755
C9 1.738 -0.411 -0.115
O10 2.975 -0.295 0.069
O11 0.969 -1.427 -0.971
H12 -2.797 -1.871 -1.124
H13 -1.410 -2.856 -0.392
H14 -2.459 -0.075 0.198
H15 -1.382 -0.821 2.381
H16 -0.182 -1.770 1.310
H17 -0.664 1.211 1.604
H18 0.610 0.269 2.492
H19 2.581 1.579 0.513
H20 1.182 1.063 -2.283
H21 -0.308 1.934 -2.697
H22 0.920 2.610 -1.652
H23 -0.027 -1.059 -0.953

Relaxed:
atom x y z
C1 -2.080 -1.923 -0.430
C2 -1.875 -0.876 0.371
C3 -0.865 -0.851 1.478
C4 0.004 0.408 1.538
C5 0.822 0.773 0.300
O6 1.671 1.833 0.609
O7 -0.091 1.129 -0.703
C8 0.512 1.675 -1.872
C9 1.691 -0.404 -0.190
O10 2.872 -0.455 0.031
O11 1.052 -1.352 -0.872
H12 -2.839 -1.902 -1.198
H13 -1.502 -2.832 -0.325
H14 -2.471 0.020 0.239
H15 -1.396 -0.906 2.432
H16 -0.243 -1.746 1.423
H17 -0.611 1.286 1.738
H18 0.712 0.313 2.361
H19 2.572 1.483 0.566
H20 1.254 0.991 -2.293
H21 -0.291 1.811 -2.589
H22 0.984 2.628 -1.651
H23 0.117 -1.105 -0.964

**C=CO[C@H](/C=C\N)C1CCC1**

8.6 kcal/mol higher:
atom x y z
C1 -0.531 3.098 0.768
C2 0.260 2.239 1.423
O3 0.460 0.926 1.097
C4 -0.130 0.414 -0.091
C5 -1.624 0.193 -0.037
C6 -2.224 -0.309 1.079
N7 -1.594 -0.751 2.247
C8 0.617 -0.888 -0.476
C9 2.118 -0.780 -0.862
C10 1.854 -1.820 -1.901
C11 0.336 -1.494 -1.844
H12 -1.134 2.799 -0.056
H13 -0.563 4.053 1.175
H14 0.771 2.512 2.303
H15 0.099 1.145 -0.892
H16 -2.232 0.433 -0.845
H17 -3.304 -0.484 1.059
H18 -0.692 -0.336 2.389
H19 -2.163 -0.748 3.038
H20 0.416 -1.605 0.355
H21 2.345 0.191 -1.260
H22 2.837 -0.998 -0.020
H23 2.335 -1.716 -2.843
H24 2.028 -2.860 -1.524
H25 0.070 -0.729 -2.542
H26 -0.364 -2.309 -1.873

Relaxed:
atom x y z
C1 -0.534 3.081 0.781
C2 0.240 2.200 1.416
O3 0.472 0.903 1.096
C4 -0.128 0.406 -0.114
C5 -1.610 0.192 0.013
C6 -2.215 -0.325 1.090
N7 -1.593 -0.753 2.254
C8 0.608 -0.872 -0.441
C9 2.104 -0.789 -0.811
C10 1.845 -1.853 -1.901
C11 0.342 -1.502 -1.825
H12 -1.122 2.838 -0.088
H13 -0.585 4.086 1.170
H14 0.795 2.469 2.304
H15 0.072 1.137 -0.906
H16 -2.225 0.431 -0.843
H17 -3.285 -0.480 1.073
H18 -0.686 -0.347 2.419
H19 -2.178 -0.758 3.070
H20 0.436 -1.601 0.352
H21 2.338 0.184 -1.247
H22 2.832 -1.013 -0.036
H23 2.346 -1.729 -2.859
H24 2.036 -2.857 -1.528
H25 0.078 -0.736 -2.556
H26 -0.381 -2.312 -1.884